Calculated effects of one substituent (isolated molecules, 298.15 K, ±2 kJ/mol)

**Addition of hydrogen cyanide to the carbonyl group with C#N**

substituent: molecule; product; reaction enthalpy (kJ/mol)
methoxycarbonyl: COC(=O)CC(=O)c1cccc(Cl)c1; COC(=O)CC(O)(C#N)c1cccc(Cl)c1; -47.4
mercapto: O=C(CS)c1cccc(Cl)c1; N#CC(O)(CS)c1cccc(Cl)c1; -46.6
phenyl: O=C(Cc1ccccc1)c1cccc(Cl)c1; N#CC(O)(Cc1ccccc1)c1cccc(Cl)c1; -41.6
ethynyl: C#CCC(=O)c1cccc(Cl)c1; C#CCC(O)(C#N)c1cccc(Cl)c1; -40.1
benzyl: O=C(CCc1ccccc1)c1cccc(Cl)c1; N#CC(O)(CCc1ccccc1)c1cccc(Cl)c1; -37.8
ethyl: CCCC(=O)c1cccc(Cl)c1; CCCC(O)(C#N)c1cccc(Cl)c1; -36.5
H: CC(=O)c1cccc(Cl)c1; CC(O)(C#N)c1cccc(Cl)c1; -33.2
trifluoromethyl: O=C(CC(F)(F)F)c1cccc(Cl)c1; N#CC(O)(CC(F)(F)F)c1cccc(Cl)c1; -31.3

**Bond dissociation enthalpy**

substituent: molecule; product; bond dissociation enthalpy (kJ/mol)
methoxycarbonyl: COC(=O)CSCC(C)=O; COC(=O)CS[CH]C(C)=O + [H]; 354.6
ethyl: CCCSCC(C)=O; CCCS[CH]C(C)=O + [H]; 354.7
tert-butyl: CC(=O)CSCC(C)(C)C; CC(=O)[CH]SCC(C)(C)C + [H]; 356.9
dimethylamino: CC(=O)CSCN(C)C; CC(=O)[CH]SCN(C)C + [H]; 358.1
cyclopropyl: CC(=O)CSCC1CC1; CC(=O)[CH]SCC1CC1 + [H]; 358.9
phenyl: CC(=O)CSCc1ccccc1; CC(=O)[CH]SCc1ccccc1 + [H]; 360.3
cyano: CC(=O)CSCC#N; CC(=O)[CH]SCC#N + [H]; 361.1
bromo: CC(=O)CSCBr; CC(=O)[CH]SCBr + [H]; 362.8

methylthio: CSNC(=O)NN(C)C; CS[NH] + CN(C)N[C]=O; 315.5
ethynyl: C#CNC(=O)NN(C)C; C#C[NH] + CN(C)N[C]=O; 324.1
trifluoromethoxy: CN(C)NC(=O)NOC(F)(F)F; CN(C)N[C]=O + [NH]OC(F)(F)F; 326.0
cyclopropyl: CN(C)NC(=O)NC1CC1; CN(C)N[C]=O + [NH]C1CC1; 378.1
cyclobutyl: CN(C)NC(=O)NC1CCC1; CN(C)N[C]=O + [NH]C1CCC1; 401.9
carboxymethyl: CN(C)NC(=O)NCC(=O)O; CN(C)N[C]=O + [NH]CC(=O)O; 406.6
H: CN(C)NC(N)=O; CN(C)N[C]=O + [NH2]; 412.9